Conformers of COCCOC(=N)CCCO, computed (isolated molecules, atoms numbered as in the SMILES, hydrogens last, ±0.004 eV)

conformer: shape | energy above the lowest (eV)
1: C1-O2-C3-C4 -179°; O2-C3-C4-O5 -60°; C3-C4-O5-C6 -77°; C4-O5-C6-N7 -7°; O5-C6-C8-C9 -43°; hydrogen bond O11-H···O2 2.00 Å | 0.000
2: C1-O2-C3-C4 74°; O2-C3-C4-O5 61°; C3-C4-O5-C6 -108°; C4-O5-C6-N7 -4°; O5-C6-C8-C9 -115°; hydrogen bond O11-H···O2 1.89 Å | 0.095
3: C1-O2-C3-C4 178°; O2-C3-C4-O5 -62°; C3-C4-O5-C6 -78°; C4-O5-C6-N7 -4°; O5-C6-C8-C9 -64° | 0.120
4: C1-O2-C3-C4 71°; O2-C3-C4-O5 61°; C3-C4-O5-C6 179°; C4-O5-C6-N7 1°; O5-C6-C8-C9 83° | 0.150
5: C1-O2-C3-C4 -179°; O2-C3-C4-O5 -173°; C3-C4-O5-C6 -84°; C4-O5-C6-N7 0°; O5-C6-C8-C9 -70° | 0.164